Electron affinities of radicals (calculated, isolated molecules, 298.15 K, from a machine-learned potential, ±0.02 eV):

| radical | anion | electron affinity (eV) |
| --- | --- | --- |
| CNS(=O)(=O)[CH]N(C)C | CNS(=O)(=O)[CH-]N(C)C | 1.517 |
| CNS(=O)(=O)[CH]OC | CNS(=O)(=O)[CH-]OC | 1.682 |
| C[N]S(=O)(=O)CN(C)C | C[N-]S(=O)(=O)CN(C)C | 2.951 |
| C[N]S(=O)(=O)COC | C[N-]S(=O)(=O)COC | 2.980 |
| C[N]S(=O)(=O)C[N+](=O)[O-] | C[N-]S(=O)(=O)C[N+](=O)[O-] | 3.608 |